Geometry and vibrations (calculated, gas phase, Å, at the energy minimum)

CN(/C=C/C(N)=O)Cc1cccs1, C9H12N2OS

Harmonic vibrations (cm^-1): 21, 30, 48, 89, 124, 142, 189, 211, 251, 294, 300, 315, 373, 412, 470, 499, 533, 569, 573, 625, 664, 682, 715, 742, 764, 802, 840, 870, 884, 915, 964, 977, 1003, 1061, 1085, 1097, 1104, 1148, 1175, 1224, 1228, 1279, 1295, 1338, 1365, 1395, 1405, 1444, 1465, 1480, 1484, 1495, 1523, 1577, 1625, 1673, 1747, 3004, 3049, 3092, 3103, 3135, 3172, 3199, 3203, 3223, 3253, 3602, 3736
Zero-point energy: 528.6 kJ/mol
Entropy at 298.15 K (vibrations below 60 cm^-1 counted as 60): 483.1 J/(mol K)
Rotational constants (GHz): 1.366, 0.361, 0.321

25
CN(/C=C/C(N)=O)Cc1cccs1 C9H12N2OS
C 0.662 0.617 -1.712
N -0.564 0.683 -0.951
C -0.568 1.385 0.216
C 0.425 2.158 0.704
C 0.181 2.888 1.956
N 1.249 3.618 2.410
O -0.883 2.885 2.555
C -1.454 -0.462 -1.060
C -0.846 -1.742 -0.565
C -0.511 -2.847 -1.297
C 0.091 -3.871 -0.514
C 0.205 -3.517 0.798
S -0.415 -1.947 1.089
H 0.467 0.114 -2.657
H 1.014 1.626 -1.919
H 1.448 0.070 -1.180
H -1.485 1.330 0.790
H 1.383 2.249 0.214
H 2.168 3.428 2.059
H 1.171 3.988 3.340
H -2.365 -0.223 -0.512
H -1.723 -0.599 -2.109
H -0.692 -2.921 -2.359
H 0.423 -4.820 -0.906
H 0.620 -4.091 1.609

CN(/C=C/C1CC1)CC(F)(F)F, C8H12F3N

Harmonic vibrations (cm^-1): 33, 40, 65, 115, 129, 148, 212, 261, 275, 299, 322, 362, 392, 461, 486, 528, 538, 587, 681, 781, 803, 825, 838, 865, 911, 919, 949, 961, 988, 1050, 1071, 1110, 1128, 1149, 1157, 1190, 1190, 1203, 1222, 1271, 1301, 1302, 1327, 1347, 1417, 1420, 1437, 1462, 1472, 1476, 1492, 1514, 1532, 1722, 3004, 3063, 3081, 3121, 3134, 3141, 3145, 3158, 3161, 3169, 3227, 3241
Zero-point energy: 510.7 kJ/mol
Entropy at 298.15 K (vibrations below 60 cm^-1 counted as 60): 463.2 J/(mol K)
Rotational constants (GHz): 1.953, 0.406, 0.378

24
CN(/C=C/C1CC1)CC(F)(F)F C8H12F3N
C 2.153 0.101 -0.583
N 1.418 -0.383 0.564
C 0.088 0.010 0.689
C -0.566 0.866 -0.107
C -1.952 1.296 0.156
C -2.877 1.552 -1.007
C -2.372 2.703 -0.186
C 1.774 -1.667 1.092
C 1.365 -2.859 0.243
F 0.045 -2.913 0.053
F 1.735 -4.001 0.838
F 1.940 -2.834 -0.966
H 3.179 -0.256 -0.525
H 1.723 -0.229 -1.534
H 2.160 1.190 -0.567
H -0.414 -0.418 1.549
H -0.085 1.281 -0.985
H -2.408 0.867 1.038
H -2.465 1.419 -1.996
H -3.913 1.269 -0.903
H -3.066 3.200 0.474
H -1.621 3.344 -0.625
H 2.854 -1.731 1.221
H 1.306 -1.806 2.067

CN(/C=C/C1CC1)C[C@@H]1CO1, C9H15NO

Harmonic vibrations (cm^-1): 37, 59, 74, 121, 131, 137, 241, 261, 286, 319, 334, 398, 416, 493, 520, 590, 781, 789, 807, 824, 851, 871, 904, 918, 949, 957, 976, 988, 1049, 1070, 1094, 1102, 1129, 1131, 1156, 1159, 1172, 1184, 1203, 1221, 1242, 1261, 1288, 1314, 1338, 1352, 1402, 1427, 1454, 1461, 1472, 1475, 1492, 1512, 1523, 1534, 1714, 2991, 3036, 3084, 3089, 3110, 3134, 3136, 3140, 3145, 3146, 3157, 3169, 3205, 3226, 3240
Zero-point energy: 598.0 kJ/mol
Entropy at 298.15 K (vibrations below 60 cm^-1 counted as 60): 450.4 J/(mol K)
Rotational constants (GHz): 2.579, 0.440, 0.421

26
CN(/C=C/C1CC1)C[C@@H]1CO1 C9H15NO
C 1.771 0.166 -1.087
N 0.911 1.050 -0.329
C -0.433 0.696 -0.263
C -1.043 -0.297 -0.927
C -2.500 -0.518 -0.865
C -3.042 -1.920 -0.975
C -3.241 -0.952 -2.105
C 1.480 1.530 0.916
C 1.734 0.451 1.933
C 2.798 0.586 2.924
O 2.965 -0.267 1.789
H 2.782 0.566 -1.080
H 1.800 -0.851 -0.677
H 1.418 0.116 -2.116
H -1.021 1.347 0.377
H -0.474 -0.968 -1.559
H -3.038 0.147 -0.203
H -3.898 -2.183 -0.373
H -2.320 -2.713 -1.111
H -4.232 -0.557 -2.267
H -2.654 -1.095 -3.000
H 0.795 2.268 1.339
H 2.426 2.030 0.700
H 0.886 -0.184 2.171
H 3.413 1.478 2.914
H 2.717 0.075 3.873

CN(/C=C/C1CC1)CC=O, C8H13NO

Harmonic vibrations (cm^-1): 46, 64, 98, 131, 158, 180, 197, 254, 272, 348, 400, 464, 474, 553, 561, 761, 782, 821, 830, 850, 908, 948, 977, 1034, 1049, 1054, 1078, 1090, 1099, 1132, 1144, 1156, 1195, 1203, 1234, 1261, 1322, 1337, 1373, 1380, 1404, 1416, 1459, 1471, 1479, 1497, 1514, 1523, 1707, 1785, 2946, 2985, 2991, 3073, 3088, 3133, 3144, 3146, 3154, 3167, 3172, 3233, 3246
Zero-point energy: 520.1 kJ/mol
Entropy at 298.15 K (vibrations below 60 cm^-1 counted as 60): 433.5 J/(mol K)
Rotational constants (GHz): 1.775, 0.805, 0.591

23
CN(/C=C/C1CC1)CC=O C8H13NO
C -2.355 -1.269 -1.101
N -0.942 -1.066 -0.837
C -0.636 0.108 -0.151
C 0.318 0.272 0.777
C 0.667 1.588 1.362
C 0.454 2.868 0.606
C 1.851 2.354 0.826
C -0.235 -2.245 -0.404
C 1.230 -2.173 -0.782
O 2.075 -2.875 -0.286
H -2.782 -0.347 -1.490
H -2.476 -2.048 -1.850
H -2.913 -1.555 -0.202
H -1.230 0.957 -0.467
H 0.899 -0.572 1.130
H 0.537 1.659 2.434
H 0.141 3.736 1.166
H 0.057 2.809 -0.396
H 2.483 2.875 1.528
H 2.358 1.928 -0.026
H -0.320 -2.441 0.673
H -0.648 -3.108 -0.930
H 1.466 -1.451 -1.583

CN(/C=C\C1CC1)CC=O, C8H13NO

Harmonic vibrations (cm^-1): 28, 52, 68, 107, 138, 170, 219, 252, 306, 330, 365, 422, 507, 564, 695, 750, 758, 781, 836, 846, 912, 931, 948, 973, 1047, 1053, 1068, 1077, 1095, 1146, 1149, 1160, 1206, 1208, 1220, 1259, 1271, 1307, 1347, 1365, 1406, 1448, 1460, 1474, 1484, 1501, 1512, 1518, 1706, 1784, 2947, 2977, 2980, 3061, 3086, 3113, 3142, 3144, 3149, 3168, 3180, 3231, 3245
Zero-point energy: 518.3 kJ/mol
Entropy at 298.15 K (vibrations below 60 cm^-1 counted as 60): 438.8 J/(mol K)
Rotational constants (GHz): 2.729, 0.614, 0.544

23
CN(/C=C\C1CC1)CC=O C8H13NO
C 0.397 -1.865 -0.592
N 0.523 -0.482 -1.041
C 1.001 0.394 -0.032
C 0.273 0.778 1.021
C -1.131 0.405 1.251
C -1.540 -0.144 2.601
C -1.963 1.234 2.195
C 1.299 -0.374 -2.258
C 1.103 0.978 -2.903
O 1.937 1.520 -3.584
H -0.085 -2.451 -1.374
H -0.219 -1.904 0.302
H 1.370 -2.317 -0.363
H 2.023 0.751 -0.145
H 0.750 1.410 1.761
H -1.640 -0.009 0.392
H -2.287 -0.923 2.620
H -0.764 -0.234 3.347
H -2.999 1.393 1.940
H -1.475 2.071 2.672
H 0.935 -1.119 -2.971
H 2.375 -0.547 -2.115
H 0.116 1.436 -2.722

CN(/C=C/C1CC1)COc1ccccc1, C13H17NO

Harmonic vibrations (cm^-1): 22, 34, 41, 78, 107, 131, 144, 175, 240, 247, 249, 327, 339, 378, 418, 435, 493, 504, 516, 552, 621, 644, 702, 764, 780, 807, 826, 831, 842, 878, 897, 919, 919, 950, 977, 985, 996, 999, 1019, 1048, 1050, 1071, 1082, 1104, 1112, 1129, 1154, 1170, 1189, 1195, 1203, 1223, 1255, 1267, 1276, 1328, 1330, 1348, 1362, 1406, 1421, 1433, 1463, 1472, 1491, 1493, 1513, 1521, 1528, 1536, 1635, 1653, 1725, 3009, 3027, 3084, 3090, 3133, 3141, 3146, 3159, 3162, 3170, 3184, 3190, 3205, 3212, 3219, 3227, 3241
Zero-point energy: 721.2 kJ/mol
Entropy at 298.15 K (vibrations below 60 cm^-1 counted as 60): 506.4 J/(mol K)
Rotational constants (GHz): 1.453, 0.216, 0.202

32
CN(/C=C/C1CC1)COc1ccccc1 C13H17NO
C -0.936 1.239 -1.921
N -1.253 0.186 -0.979
C -1.613 0.579 0.312
C -1.852 1.828 0.729
C -2.314 2.135 2.095
C -3.273 3.277 2.316
C -1.847 3.400 2.768
C -0.450 -0.974 -1.067
O 0.891 -0.670 -0.664
C 1.809 -1.670 -0.750
C 3.115 -1.326 -0.390
C 4.121 -2.275 -0.443
C 3.844 -3.578 -0.854
C 2.548 -3.915 -1.208
C 1.522 -2.970 -1.160
H -0.688 0.789 -2.879
H -1.805 1.881 -2.052
H -0.093 1.852 -1.589
H -1.734 -0.252 0.998
H -1.715 2.669 0.060
H -2.444 1.276 2.740
H -4.038 3.159 3.069
H -3.574 3.839 1.444
H -1.193 4.044 2.199
H -1.643 3.365 3.827
H -0.435 -1.332 -2.098
H -0.855 -1.748 -0.411
H 3.311 -0.312 -0.072
H 5.127 -1.998 -0.161
H 4.631 -4.317 -0.894
H 2.317 -4.922 -1.527
H 0.521 -3.263 -1.438